Heats of reaction, computed (isolated molecules, 298.15 K, ±2 kJ/mol):

reaction: type | reaction enthalpy (kJ/mol)
CC#CC(=O)CCCl + NO → CC#CC(CCCl)=NO + O: oxime formation | -52.0
CC#CC(=O)CCCl + [H][H] → CC=CC(=O)CCCl: hydrogenation of the C#C bond to C=C | -180.3
CC#CC(=O)CCCl + C → C#CC(=O)CCCl + CC: exchange of groups with methane | 37.4
CC#CC(=O)CCCl + O → CC#CC(O)(O)CCCl: hydration of the carbonyl group | -13.8